**Electron affinities of radicals (calculated, isolated molecules, 298.15 K, from a machine-learned potential, ±0.02 eV)**

radical	anion	electron affinity (eV)
O=C([CH]CO)N=CBr	O=C([CH-]CO)N=CBr	2.727
[O]CCC(=O)N=CBr	O=C(CC[O-])N=CBr	2.339
O=S(=O)([N]CCO)c1cccc(O)c1	O=S(=O)([N-]CCO)c1cccc(O)c1	3.449
[O]c1cccc(S(=O)(=O)NCCO)c1	O=S(=O)(NCCO)c1cccc([O-])c1	3.047
[CH2]C(=O)C1COC(N(C)C)C1	[CH2-]C(=O)C1COC(N(C)C)C1	2.160
CC(=O)[C]1COC(N(C)C)C1	CC(=O)[C-]1COC(N(C)C)C1	1.690
[CH2]C(=O)CC(=O)OCC=O	[CH2-]C(=O)CC(=O)OCC=O	2.460
CC(=O)[CH]C(=O)OCC=O	CC(=O)[CH-]C(=O)OCC=O	3.134
CC(=O)CC(=O)O[CH]C=O	CC(=O)CC(=O)O[CH-]C=O	2.320
C=CC([N]C(C)=O)OC=CC(F)(F)F	C=CC([N-]C(C)=O)OC=CC(F)(F)F	3.527
[CH2]C(=O)NC(C=C)OC=CC(F)(F)F	C=CC(NC([CH2-])=O)OC=CC(F)(F)F	2.278
[C]#Cc1ncc(C(=O)OC)cn1	[C-]#Cc1ncc(C(=O)OC)cn1	3.768
CC(C)C1CCCC([NH])N1	CC(C)C1CCCC([NH-])N1	1.093
CC(C)C1CCCC(N)[N]1	CC(C)C1CCCC(N)[N-]1	1.135